Computed dissociation curves (gas phase, molecules kept rigid in the shapes that they have in contact, zero with the same shapes far apart, ±0.4 kJ/mol)

CC(C)CBS and CNC (dimethylamine), S···N

| distance (Å) | interaction energy (kJ/mol) |
| --- | --- |
| 3.01 | -13 |
| 3.21 | -23 |
| 3.41 | -25 |
| 3.61 | -24 |
| 3.81 | -21 |
| 4.11 | -16 |
| 4.41 | -12 |
| 4.91 | -7 |
| 5.41 | -5 |
| 6.41 | -2 |
| 7.41 | -1 |
| 9.41 | 0 |

CNC (dimethylamine) and CS (methanethiol), N···S

| distance (Å) | interaction energy (kJ/mol) |
| --- | --- |
| 3.05 | -8 |
| 3.25 | -17 |
| 3.45 | -19 |
| 3.65 | -18 |
| 3.85 | -16 |
| 4.15 | -12 |
| 4.45 | -9 |
| 4.95 | -5 |
| 5.45 | -3 |
| 6.45 | -1 |
| 7.45 | -1 |
| 9.45 | 0 |

C=C(C)[C@@H](C)Cl and Clc1ccccc1 (chlorobenzene), Cl···C

| distance (Å) | interaction energy (kJ/mol) |
| --- | --- |
| 3.51 | -9 |
| 3.71 | -17 |
| 3.91 | -19 |
| 4.11 | -18 |
| 4.31 | -16 |
| 4.61 | -12 |
| 4.91 | -9 |
| 5.41 | -6 |
| 5.91 | -4 |
| 6.91 | -2 |
| 7.91 | -1 |
| 9.91 | 0 |

CN (methylamine) and c1ccoc1 (furan), N···C

| distance (Å) | interaction energy (kJ/mol) |
| --- | --- |
| 2.82 | -5 |
| 3.02 | -13 |
| 3.22 | -15 |
| 3.42 | -14 |
| 3.62 | -12 |
| 3.92 | -9 |
| 4.22 | -7 |
| 4.72 | -4 |
| 5.22 | -2 |
| 6.22 | -1 |
| 7.22 | 0 |
| 9.22 | 0 |

FC1=NNCC1 and N (ammonia), H···N

| distance (Å) | interaction energy (kJ/mol) |
| --- | --- |
| 1.78 | -10 |
| 1.98 | -23 |
| 2.18 | -25 |
| 2.38 | -24 |
| 2.58 | -21 |
| 2.88 | -16 |
| 3.18 | -11 |
| 3.68 | -7 |
| 4.18 | -4 |
| 5.18 | -2 |
| 6.18 | -1 |
| 8.18 | 0 |

C/N=C(/C)CN and C#C (acetylene), N···H

| distance (Å) | interaction energy (kJ/mol) |
| --- | --- |
| 1.81 | -8 |
| 2.01 | -17 |
| 2.21 | -19 |
| 2.41 | -18 |
| 2.61 | -15 |
| 2.91 | -12 |
| 3.21 | -9 |
| 3.71 | -5 |
| 4.21 | -3 |
| 5.21 | -2 |
| 6.21 | -1 |
| 8.21 | 0 |